# Electron affinities of radicals, calculated (isolated molecules, 298.15 K, ±1.9 kJ/mol)

radical: anion | electron affinity (kJ/mol)
CO[C](O)C(=O)OC: COC(=O)[C-](O)OC | 93.3
COC(=O)C([O])OC: COC(=O)C([O-])OC | 274.0